## Calculated geometry (isolated molecules, Å, at the energy minimum)

27
C10H11NO3S2
C 1.9907 -1.4789 -1.4053
C -0.6008 -1.2407 -0.5033
S -1.0985 3.1421 0.4199
H -2.7161 -1.4113 -0.8354
H -0.3303 -3.2090 0.3091
H -2.1597 2.5505 2.5011
H 1.1815 3.5398 0.8139
H 0.3319 3.2943 2.3522
C -2.0282 -1.1387 -0.0378
S -1.0866 -0.0697 2.5671
C 0.1216 -2.4061 -0.2576
O -2.3870 0.2096 0.2811
C -1.9177 0.7317 1.4169
C 1.4253 -2.5384 -0.7132
C -0.0078 -0.1923 -1.2051
H -2.1955 -1.7775 0.8282
O 3.8587 -0.6481 -2.4700
H 0.7628 1.8963 1.3374
N 3.3754 -1.6018 -1.8778
H 1.7844 0.4957 -2.1947
C -2.2278 2.1962 1.4768
H -3.2239 2.3823 1.0774
C 1.3000 -0.3039 -1.6569
H 2.0058 -3.4285 -0.5302
H -0.5593 0.7221 -1.3755
O 3.9605 -2.6503 -1.6499
C 0.4406 2.9348 1.3316

Structure: CSCC(=S)OCc1ccc([N+](=O)[O-])cc1